Computed isomers (gas phase, 298.15 K)

C13H23BN2O5P2S (±0.3 kcal/mol):

| isomer | relative enthalpy (kcal/mol) |
| --- | --- |
| C[C@@H](CP(C)C)c1scc(P(C)C)c1[C@@](N)(B(O)OC=O)[N+](=O)[O-] | 0.0 |
| C[C@@H](CP(C)C)c1scc(P(C)C)c1[C@](N)(B(O)OC=O)[N+](=O)[O-] | 0.8 |

C12H15F3O (±0.7 kcal/mol):

| isomer | relative enthalpy (kcal/mol) |
| --- | --- |
| CC(C)(C)Cc1cccc(OC(F)(F)F)c1 | 0.0 |
| CC(C)(C)c1cccc(COC(F)(F)F)c1 | 2.2 |
| CC(C)C[C@@H](O)c1ccc(C(F)(F)F)cc1 | 2.4 |
| CC(C)c1ccc(C(F)(F)F)c(CCO)c1 | 3.4 |
| CC(C)(C)COc1cccc(C(F)(F)F)c1 | 6.4 |
| OCCCCCc1ccc(C(F)(F)F)cc1 | 7.0 |
| CC(C)(C)c1cccc(OCC(F)(F)F)c1 | 10.2 |
| CC(C)(COCC(F)(F)F)c1ccccc1 | 13.9 |
| COCCCCc1ccc(C(F)(F)F)cc1 | 15.7 |
| C=C[C@@H]1C[C@@]2(C(C)=O)CC[C@H](C(F)(F)F)[C@@H]12 | 27.5 |
| CC(C)(C)c1oc(C2CC2)cc1C(F)(F)F | 32.4 |

C11H12F5NS (±0.3 kcal/mol):

| isomer | relative enthalpy (kcal/mol) |
| --- | --- |
| C#C[C@@H]1SCCC[C@@H]2N[C@]2(C(F)(F)F)[C@H]1C(F)F | 0.0 |
| C#C[C@@H]1SCCC[C@H]2N[C@@]2(C(F)(F)F)[C@H]1C(F)F | 0.9 |
| C#C[C@@H]1SCCC[C@@H]2N[C@]2(C(F)(F)F)[C@@H]1C(F)F | 3.5 |
| C#C[C@@H]1SCCC[C@@H]2N[C@@]2(C(F)(F)F)[C@@H]1C(F)F | 4.5 |

C7H7Cl (±0.4 kcal/mol):

| isomer | relative enthalpy (kcal/mol) |
| --- | --- |
| chloromethylbenzene (ClCc1ccccc1) | 0.0 |
| C#CC=C=CCCCl | 78.9 |
| CC#C[C@@H]1[C@H]2[C@@H](Cl)[C@@H]12 | 87.4 |

C9H15BrO (±0.2 kcal/mol):

| isomer | relative enthalpy (kcal/mol) |
| --- | --- |
| CC(C)(C)[C@@H]1CC[C@H](Br)C1=O | 0.0 |
| CC(C)(C)[C@@H]1CC[C@@H](Br)C1=O | 1.2 |

C15H18O3 (±0.8 kcal/mol):

| isomer | relative enthalpy (kcal/mol) |
| --- | --- |
| Cc1ccc(CC(=O)OC(=O)CC2CCC2)cc1 | 0.0 |
| O=C(CCc1ccccc1)OC(=O)CC1CCC1 | 1.2 |
| COc1ccc(/C(O)=C/C(=O)CC2CCC2)cc1 | 23.6 |
| COc1ccc(CC(=O)/C=C(\O)C2CCC2)cc1 | 25.3 |